## Computed deprotonation enthalpies (isolated molecules, 298.15 K, machine-learned potential, ±2 kJ/mol)

### O=C1CC(C(F)(F)F)CN1Br

ion formed,atom,deprotonation enthalpy (kJ/mol)
O=C1[CH-]C(C(F)(F)F)CN1Br,C,1473

### COC(O)CC#N

ion formed,atom,deprotonation enthalpy (kJ/mol)
COC([O-])CC#N,O,1470
COC(O)[CH-]C#N,C,1519

### CS(=O)(=O)C(N)CC(F)(F)F

ion formed,atom,deprotonation enthalpy (kJ/mol)
[CH2-]S(=O)(=O)C(N)CC(F)(F)F,C,1500
CS(=O)(=O)[C-](N)CC(F)(F)F,C,1509